Heats of reaction, computed (gas phase, 298.15 K, ±0.6 kcal/mol)

| reaction | reaction enthalpy (kcal/mol) | ΔG (kcal/mol) | log10 K |
| --- | --- | --- | --- |
| O=COCC(Cl)C1CC1 + Cl -> O=COCCC1CC1 + ClCl | 30.4 | 29.6 | -21.7 |
| NC(Br)(C=CO)CBr -> C=C(N)C=CO + BrBr | 25.4 | 13.9 | -10.2 |
| O=C(O)CC(=O)CC(Br)CCO -> O=C(O)CC(=O)C=CCCO + Br | 16.5 | 4.9 | -3.6 |
| CC(C)c1cc(NC(=O)CCl)[nH]n1 + Cl -> CC(=O)Nc1cc(C(C)C)n[nH]1 + ClCl | 26.4 | 25.3 | -18.5 |